# Computed conformers of CC(=O)C[C@@H](O)C(=O)Cc1ccc(C)cc1 (gas phase, atoms numbered as in the SMILES, hydrogens last, ±0.1 kcal/mol)

conformer: shape | energy above the lowest (kcal/mol)
- 1: C1-C2-C4-C5 171°; C2-C4-C5-O6 62°; C4-C5-O6-H23 -61°; C4-C5-C7-O8 74°; C5-C7-C9-C10 74°; hydrogen bond O6-H···O3 2.05 Å | 0.00
- 2: C1-C2-C4-C5 172°; C2-C4-C5-O6 61°; C4-C5-O6-H23 -61°; C4-C5-C7-O8 74°; C5-C7-C9-C10 73°; hydrogen bond O6-H···O3 2.05 Å | 0.06
- 3: C1-C2-C4-C5 -156°; C2-C4-C5-O6 -66°; C4-C5-O6-H23 57°; C4-C5-C7-O8 24°; C5-C7-C9-C10 91°; hydrogen bond O6-H···O3 2.03 Å | 0.27
- 4: C1-C2-C4-C5 171°; C2-C4-C5-O6 62°; C4-C5-O6-H23 -63°; C4-C5-C7-O8 24°; C5-C7-C9-C10 -68°; hydrogen bond O6-H···O3 2.06 Å | 0.49
- 5: C1-C2-C4-C5 -158°; C2-C4-C5-O6 -66°; C4-C5-O6-H23 55°; C4-C5-C7-O8 26°; C5-C7-C9-C10 -171°; hydrogen bond O6-H···O3 2.03 Å | 1.09